Bonds broken and formed, computed (gas phase, 298.15 K, bond dissociation enthalpies in kJ/mol, from a machine-learned potential, ±2 kJ/mol)

C=CCC(F)OC(C)=O + S → C=CCC(F)S + CC(=O)O
Broken: C-O in C=CCC(F)OC(C)=O 398, S-H in S 380
Formed: C-S in C=CCC(F)S 316, O-H in CC(=O)O 457
ΔH = 778 - 773 = 5 kJ/mol

O=Cc1ccc(S)nn1 + ClCl → Cl + O=Cc1nnc(S)cc1Cl
Broken: H-C in O=Cc1ccc(S)nn1 477, Cl-Cl in ClCl 242
Formed: H-Cl in Cl 431, C-Cl in O=Cc1nnc(S)cc1Cl 389
ΔH = 719 - 820 = -101 kJ/mol